# Calculated electron affinities of radicals (isolated molecules, 298.15 K, from a machine-learned potential, ±0.02 eV)

radical                    anion                       electron affinity (eV)
[CH2]C(=O)OCOCC            [CH2-]C(=O)OCOCC            2.062
C[N+](C)([O-])C[CH]C(=O)O  C[N+](C)([O-])C[CH-]C(=O)O  2.145
C[N+](C)([O-])CCC([O])=O   C[N+](C)([O-])CCC(=O)[O-]   3.752